**Bond dissociation enthalpies, computed (gas phase, 298.15 K, ±0.02 eV)**

COC(=O)c1ccsc1OC(F)(F)F

| bond | radicals formed | bond dissociation enthalpy (eV) |
| --- | --- | --- |
| C-O | COC(=O)c1ccsc1[O] + F[C](F)F | 2.873 |
| C-O | [CH3] + [O]C(=O)c1ccsc1OC(F)(F)F | 3.850 |
| C-H | [CH2]OC(=O)c1ccsc1OC(F)(F)F + [H] | 4.316 |
| C-O | C[O] + O=[C]c1ccsc1OC(F)(F)F | 4.359 |
| C-O | COC(=O)c1[c]scc1 + [O]C(F)(F)F | 4.715 |
| C-C | CO[C]=O + FC(F)(F)Oc1[c]ccs1 | 4.822 |
| C-H | COC(=O)c1[c]csc1OC(F)(F)F + [H] | 5.084 |
| C-H | COC(=O)c1c[c]sc1OC(F)(F)F + [H] | 5.115 |
| C-F | COC(=O)c1ccsc1O[C](F)F + [F] | 5.543 |

COC(=O)c1ccsn1

| bond | radicals formed | bond dissociation enthalpy (eV) |
| --- | --- | --- |
| C-O | [CH3] + [O]C(=O)c1ccsn1 | 3.847 |
| C-H | [CH2]OC(=O)c1ccsn1 + [H] | 4.308 |
| C-O | C[O] + O=[C]c1ccsn1 | 4.371 |
| C-C | CO[C]=O + [c]1ccsn1 | 4.488 |
| C-H | COC(=O)c1c[c]sn1 + [H] | 5.091 |
| C-H | COC(=O)c1[c]csn1 + [H] | 5.120 |